# Computed electron affinities of radicals (gas phase, 298.15 K, from a machine-learned potential, ±0.02 eV)

radical: anion, electron affinity (eV)
- C=CC([O])O: C=CC([O-])O, 2.544
- [CH2]C(=O)OC(O)C=C: C=CC(O)OC([CH2-])=O, 2.182
- C=CC([O])P(C)C: C=CC([O-])P(C)C, 2.137
- C=CC([O])c1ccco1: C=CC([O-])c1ccco1, 2.438
- C=CCC([O])C=CF: C=CCC([O-])C=CF, 2.484
- CC#CC([O])C=CCF: CC#CC([O-])C=CCF, 2.455
- CC#CC=CC([O])CF: CC#CC=CC([O-])CF, 2.659
- CC#CC=CC(O)[S]: CC#CC=CC(O)[S-], 2.642
- [CH2]C(=O)C(O)C=CC=O: [CH2-]C(=O)C(O)C=CC=O, 2.787
- CC(=O)[C](O)C=CC=O: CC(=O)[C-](O)C=CC=O, 2.379
- CC(=O)C([O])C=CC=O: CC(=O)C([O-])C=CC=O, 2.922